Computed bonds broken and formed (isolated molecules, 298.15 K, bond dissociation enthalpies in kJ/mol, from a machine-learned potential, ±2 kJ/mol):

O=CC(O)=CC(=O)Cc1ccc([N+](=O)[O-])cc1 + hydrogen sulfide, S -> O=CC(O)=CC(=O)CS + nitrobenzene, O=[N+]([O-])c1ccccc1; broken C-C in O=CC(O)=CC(=O)Cc1ccc([N+](=O)[O-])cc1 404, S-H in hydrogen sulfide, S 380; formed C-S in O=CC(O)=CC(=O)CS 281, C-H in nitrobenzene, O=[N+]([O-])c1ccccc1 474; ΔH 784 - 755 = 29 kJ/mol

C=CCC(=O)C=[N+]=[N-] + hydrogen chloride, Cl -> C=CC(Cl)C(=O)C=[N+]=[N-] + hydrogen, [H][H]; broken C-H in C=CCC(=O)C=[N+]=[N-] 341, Cl-H in hydrogen chloride, Cl 431; formed C-Cl in C=CC(Cl)C(=O)C=[N+]=[N-] 267, H-H in hydrogen, [H][H] 435; ΔH 772 - 702 = 70 kJ/mol

CC#CCC(=O)C=[N+]=[N-] + ammonia, N -> methylamine, CN + C#CCC(=O)C=[N+]=[N-]; broken C-C in CC#CCC(=O)C=[N+]=[N-] 528, N-H in ammonia, N 449; formed C-N in methylamine, CN 352, C-H in C#CCC(=O)C=[N+]=[N-] 550; ΔH 977 - 902 = 75 kJ/mol